# Conformers (calculated, gas phase, atoms numbered as in the SMILES, hydrogens last, ±0.1 kcal/mol)

## OC[C@H](Br)Cc1ccccc1

{"conformer": "1", "shape": "H12-O1-C2-C3 -62°; O1-C2-C3-Br4 65°; C2-C3-C5-C6 -65°; C3-C5-C6-C7 94°", "energy_above_the_lowest_kcal_per_mol": 0.00}
{"conformer": "2", "shape": "H12-O1-C2-C3 59°; O1-C2-C3-Br4 -63°; C2-C3-C5-C6 -65°; C3-C5-C6-C7 106°", "energy_above_the_lowest_kcal_per_mol": 0.75}
{"conformer": "3", "shape": "H12-O1-C2-C3 58°; O1-C2-C3-Br4 -61°; C2-C3-C5-C6 -174°; C3-C5-C6-C7 -104°", "energy_above_the_lowest_kcal_per_mol": 1.03}
{"conformer": "4", "shape": "H12-O1-C2-C3 61°; O1-C2-C3-Br4 -64°; C2-C3-C5-C6 52°; C3-C5-C6-C7 -91°", "energy_above_the_lowest_kcal_per_mol": 1.65}
{"conformer": "5", "shape": "H12-O1-C2-C3 -67°; O1-C2-C3-Br4 -160°; C2-C3-C5-C6 -61°; C3-C5-C6-C7 -75°", "energy_above_the_lowest_kcal_per_mol": 2.03}

## OCCC(Br)Br

{"conformer": "1", "shape": "H7-O1-C2-C3 174°; O1-C2-C3-C4 -59°; C2-C3-C4-Br5 -65°", "energy_above_the_lowest_kcal_per_mol": 0.00}
{"conformer": "2", "shape": "H7-O1-C2-C3 -71°; O1-C2-C3-C4 -59°; C2-C3-C4-Br5 -68°", "energy_above_the_lowest_kcal_per_mol": 0.74}
{"conformer": "3", "shape": "H7-O1-C2-C3 63°; O1-C2-C3-C4 -89°; C2-C3-C4-Br5 -176°", "energy_above_the_lowest_kcal_per_mol": 1.63}
{"conformer": "4", "shape": "H7-O1-C2-C3 -66°; O1-C2-C3-C4 85°; C2-C3-C4-Br5 64°", "energy_above_the_lowest_kcal_per_mol": 1.65}
{"conformer": "5", "shape": "H7-O1-C2-C3 180°; O1-C2-C3-C4 180°; C2-C3-C4-Br5 -63°", "energy_above_the_lowest_kcal_per_mol": 1.74}

## OCC[C@H](Br)C1CCC1

{"conformer": "1", "shape": "H10-O1-C2-C3 173°; O1-C2-C3-C4 -61°; C2-C3-C4-Br5 -67°; C3-C4-C6-C7 -69°", "energy_above_the_lowest_kcal_per_mol": 0.00}
{"conformer": "2", "shape": "H10-O1-C2-C3 -72°; O1-C2-C3-C4 -176°; C2-C3-C4-Br5 -66°; C3-C4-C6-C7 -173°", "energy_above_the_lowest_kcal_per_mol": 1.40}
{"conformer": "3", "shape": "H10-O1-C2-C3 -179°; O1-C2-C3-C4 76°; C2-C3-C4-Br5 65°; C3-C4-C6-C7 -168°", "energy_above_the_lowest_kcal_per_mol": 1.51}
{"conformer": "4", "shape": "H10-O1-C2-C3 62°; O1-C2-C3-C4 -179°; C2-C3-C4-Br5 -65°; C3-C4-C6-C7 -69°", "energy_above_the_lowest_kcal_per_mol": 1.68}
{"conformer": "5", "shape": "H10-O1-C2-C3 173°; O1-C2-C3-C4 -62°; C2-C3-C4-Br5 -69°; C3-C4-C6-C7 48°", "energy_above_the_lowest_kcal_per_mol": 1.82}

## OCC[C@H](Br)C[C@@H]1CO1

{"conformer": "1", "shape": "H10-O1-C2-C3 172°; O1-C2-C3-C4 -60°; C2-C3-C4-Br5 -65°; C3-C4-C6-C7 -175°; C4-C6-C7-C8 -103°", "energy_above_the_lowest_kcal_per_mol": 0.00}
{"conformer": "2", "shape": "H10-O1-C2-C3 -69°; O1-C2-C3-C4 -61°; C2-C3-C4-Br5 -70°; C3-C4-C6-C7 -69°; C4-C6-C7-C8 150°", "energy_above_the_lowest_kcal_per_mol": 0.39}
{"conformer": "3", "shape": "H10-O1-C2-C3 -70°; O1-C2-C3-C4 -58°; C2-C3-C4-Br5 -65°; C3-C4-C6-C7 -172°; C4-C6-C7-C8 141°", "energy_above_the_lowest_kcal_per_mol": 0.55}
{"conformer": "4", "shape": "H10-O1-C2-C3 -61°; O1-C2-C3-C4 89°; C2-C3-C4-Br5 -60°; C3-C4-C6-C7 -172°; C4-C6-C7-C8 138°", "energy_above_the_lowest_kcal_per_mol": 0.62}
{"conformer": "5", "shape": "H10-O1-C2-C3 170°; O1-C2-C3-C4 -61°; C2-C3-C4-Br5 -66°; C3-C4-C6-C7 57°; C4-C6-C7-C8 -97°", "energy_above_the_lowest_kcal_per_mol": 0.65}

## OCC[C@H](Br)CCc1ccccc1

{"conformer": "1", "shape": "H14-O1-C2-C3 170°; O1-C2-C3-C4 -60°; C2-C3-C4-Br5 -64°; C3-C4-C6-C7 -175°; C4-C6-C7-C8 58°", "energy_above_the_lowest_kcal_per_mol": 0.00}
{"conformer": "2", "shape": "H14-O1-C2-C3 -72°; O1-C2-C3-C4 -173°; C2-C3-C4-Br5 -65°; C3-C4-C6-C7 -175°; C4-C6-C7-C8 57°", "energy_above_the_lowest_kcal_per_mol": 1.11}
{"conformer": "3", "shape": "H14-O1-C2-C3 67°; O1-C2-C3-C4 -178°; C2-C3-C4-Br5 69°; C3-C4-C6-C7 -171°; C4-C6-C7-C8 58°", "energy_above_the_lowest_kcal_per_mol": 1.75}
{"conformer": "4", "shape": "H14-O1-C2-C3 -62°; O1-C2-C3-C4 177°; C2-C3-C4-Br5 -170°; C3-C4-C6-C7 -175°; C4-C6-C7-C8 59°", "energy_above_the_lowest_kcal_per_mol": 1.98}
{"conformer": "5", "shape": "H14-O1-C2-C3 67°; O1-C2-C3-C4 55°; C2-C3-C4-Br5 -172°; C3-C4-C6-C7 -174°; C4-C6-C7-C8 177°", "energy_above_the_lowest_kcal_per_mol": 2.05}

## OCC[C@H](Br)COc1ccccc1

{"conformer": "1", "shape": "H14-O1-C2-C3 175°; O1-C2-C3-C4 -59°; C2-C3-C4-Br5 -65°; C3-C4-C6-O7 -63°; C4-C6-O7-C8 -81°", "energy_above_the_lowest_kcal_per_mol": 0.00}
{"conformer": "2", "shape": "H14-O1-C2-C3 -67°; O1-C2-C3-C4 -59°; C2-C3-C4-Br5 -70°; C3-C4-C6-O7 -64°; C4-C6-O7-C8 -180°", "energy_above_the_lowest_kcal_per_mol": 0.03}
{"conformer": "3", "shape": "H14-O1-C2-C3 -72°; O1-C2-C3-C4 77°; C2-C3-C4-Br5 65°; C3-C4-C6-O7 68°; C4-C6-O7-C8 170°", "energy_above_the_lowest_kcal_per_mol": 0.83}
{"conformer": "4", "shape": "H14-O1-C2-C3 -177°; O1-C2-C3-C4 70°; C2-C3-C4-Br5 65°; C3-C4-C6-O7 -166°; C4-C6-O7-C8 -177°", "energy_above_the_lowest_kcal_per_mol": 0.94}
{"conformer": "5", "shape": "H14-O1-C2-C3 69°; O1-C2-C3-C4 54°; C2-C3-C4-Br5 179°; C3-C4-C6-O7 50°; C4-C6-O7-C8 178°", "energy_above_the_lowest_kcal_per_mol": 0.94}